**Bonds broken and formed, calculated (isolated molecules, 298.15 K, bond dissociation enthalpies in kJ/mol, ±2 kJ/mol)**

CCCCCCCC + S (hydrogen sulfide) → CCCCCCS + CC (ethane): ΔH 11 kJ/mol
  broken: C-C in CCCCCCCC 367, S-H in S (hydrogen sulfide) 380
  formed: C-S in CCCCCCS 313, C-H in CC (ethane) 423